Computed conformers (isolated molecules, atoms numbered as in the SMILES, hydrogens last, ±0.1 kcal/mol):

**NN(C=O)[C@]1(Cl)C[C@]2(C(=O)O)CNCC[C@]2(OCCl)O1**

conformer,shape,relative energy (kcal/mol)
1,H21-N1-N2-C3 -62°; N1-N2-C3-O4 12°; N1-N2-C5-Cl6 68°; C7-C8-C9-O10 -9°; C8-C9-O11-H26 180°; C7 on C8 equatorial; C9 on C8 axial; O17 on C16 equatorial; O20 on C16 axial,0.00
2,H21-N1-N2-C3 146°; N1-N2-C3-O4 163°; N1-N2-C5-Cl6 -70°; C7-C8-C9-O10 10°; C8-C9-O11-H26 9°; C7 on C8 equatorial; C9 on C8 axial; O17 on C16 equatorial; O20 on C16 axial; hydrogen bond O11-H···N13 1.82 Å,2.35
3,H21-N1-N2-C3 -99°; N1-N2-C3-O4 162°; N1-N2-C5-Cl6 -73°; C7-C8-C9-O10 170°; C8-C9-O11-H26 -177°; C7 on C8 equatorial; C9 on C8 axial; O17 on C16 equatorial; O20 on C16 axial,2.37
4,H21-N1-N2-C3 50°; N1-N2-C3-O4 12°; N1-N2-C5-Cl6 69°; C7-C8-C9-O10 -116°; C8-C9-O11-H26 15°; C7 on C8 equatorial; C9 on C8 axial; O17 on C16 equatorial; O20 on C16 axial; hydrogen bond O11-H···O17 1.81 Å,4.88

**NN(C=O)[C@]1(Cl)C[C@@]2(C(=O)O)CNCC[C@]2(OCCl)O1**

conformer,shape,relative energy (kcal/mol)
1,H21-N1-N2-C3 -107°; N1-N2-C3-O4 169°; N1-N2-C5-Cl6 -92°; C7-C8-C9-O10 -99°; C8-C9-O11-H26 -177°; C7 on C8 equatorial; C9 on C8 axial; O17 on C16 axial; O20 on C16 equatorial,0.00
2,H21-N1-N2-C3 -90°; N1-N2-C3-O4 8°; N1-N2-C5-Cl6 85°; C7-C8-C9-O10 -8°; C8-C9-O11-H26 -4°; C7 on C8 equatorial; C9 on C8 axial; O17 on C16 axial; O20 on C16 equatorial; hydrogen bond O11-H···N13 1.67 Å,1.90
3,H21-N1-N2-C3 -50°; N1-N2-C3-O4 -180°; N1-N2-C5-Cl6 -112°; C7-C8-C9-O10 -18°; C8-C9-O11-H26 3°; C7 on C8 equatorial; C9 on C8 axial; O17 on C16 axial; O20 on C16 equatorial; hydrogen bond O11-H···N13 1.64 Å,3.09
4,H21-N1-N2-C3 121°; N1-N2-C3-O4 -15°; N1-N2-C5-Cl6 -80°; C7-C8-C9-O10 -113°; C8-C9-O11-H26 -179°; C7 on C8 equatorial; C9 on C8 axial; O17 on C16 axial; O20 on C16 equatorial; hydrogen bond N1-H···O4 2.11 Å,3.15
5,H21-N1-N2-C3 136°; N1-N2-C3-O4 169°; N1-N2-C5-Cl6 -90°; C7-C8-C9-O10 -105°; C8-C9-O11-H26 -177°; C7 on C8 equatorial; C9 on C8 axial; O17 on C16 axial; O20 on C16 equatorial,4.02

**NN(C=O)[C@]1(Cl)C[C@@]2(C(=O)O)CNCC[C@@]2(OCCl)O1**

conformer,shape,relative energy (kcal/mol)
1,H21-N1-N2-C3 -102°; N1-N2-C3-O4 163°; N1-N2-C5-Cl6 -74°; C7-C8-C9-O10 -137°; C8-C9-O11-H26 177°; C7 on C8 equatorial; C9 on C8 axial; O17 on C16 equatorial; O20 on C16 axial,0.00
2,H21-N1-N2-C3 -97°; N1-N2-C3-O4 159°; N1-N2-C5-Cl6 -68°; C7-C8-C9-O10 27°; C8-C9-O11-H26 -178°; C7 on C8 equatorial; C9 on C8 axial; O17 on C16 equatorial; O20 on C16 axial,2.06
3,H21-N1-N2-C3 36°; N1-N2-C3-O4 11°; N1-N2-C5-Cl6 77°; C7-C8-C9-O10 28°; C8-C9-O11-H26 -178°; C7 on C8 equatorial; C9 on C8 axial; O17 on C16 equatorial; O20 on C16 axial,3.29
4,H21-N1-N2-C3 73°; N1-N2-C3-O4 -12°; N1-N2-C5-Cl6 -69°; C7-C8-C9-O10 22°; C8-C9-O11-H26 -179°; C7 on C8 equatorial; C9 on C8 axial; O17 on C16 equatorial; O20 on C16 axial,3.61
5,H21-N1-N2-C3 -16°; N1-N2-C3-O4 -11°; N1-N2-C5-Cl6 -68°; C7-C8-C9-O10 21°; C8-C9-O11-H26 -178°; C7 on C8 equatorial; C9 on C8 axial; O17 on C16 equatorial; O20 on C16 axial,4.24

**N#CNc1ccccc1F**

conformer,shape,relative energy (kcal/mol)
1,C2-N3-C4-C5 4°,0.00
2,C2-N3-C4-C5 139°,4.47

**CS(=O)(=O)[C@H]1C[C@@H](O)N(C(=O)Cc2nnon2)CO1**

conformer,shape,relative energy (kcal/mol)
1,C1-S2-C5-C6 179°; C6-C7-O8-H27 -174°; C7-N9-C10-O11 9°; N9-C10-C12-C13 179°; C10-C12-C13-N14 -77°; hydrogen bond O8-H···O11 2.18 Å,0.00
2,C1-S2-C5-C6 -178°; C6-C7-O8-H27 41°; C7-N9-C10-O11 178°; N9-C10-C12-C13 -93°; C10-C12-C13-N14 62°; hydrogen bond O8-H···O4 1.85 Å,0.26
3,C1-S2-C5-C6 -180°; C6-C7-O8-H27 -174°; C7-N9-C10-O11 7°; N9-C10-C12-C13 -68°; C10-C12-C13-N14 -68°; hydrogen bond O8-H···O11 2.17 Å,0.39
4,C1-S2-C5-C6 -180°; C6-C7-O8-H27 -175°; C7-N9-C10-O11 6°; N9-C10-C12-C13 -76°; C10-C12-C13-N14 -130°; hydrogen bond O8-H···O11 2.14 Å,0.85
5,C1-S2-C5-C6 -178°; C6-C7-O8-H27 61°; C7-N9-C10-O11 -170°; N9-C10-C12-C13 -100°; C10-C12-C13-N14 59°,1.58

**O=Cc1nc(F)co1**

conformer,shape,relative energy (kcal/mol)
1,O1-C2-C3-N4 180°,0.00
2,O1-C2-C3-N4 -1°,1.94